Bond dissociation enthalpies (computed, gas phase, 298.15 K, from a machine-learned potential, ±2 kJ/mol)

**CC(C)C1OC1c1ccc(N)cc1**

bond,radicals formed,bond dissociation enthalpy (kJ/mol)
C-C,[CH3] + C[CH]C1OC1c1ccc(N)cc1,360
N-H,CC(C)C1OC1c1ccc([NH])cc1 + [H],377
C-H,C[C](C)C1OC1c1ccc(N)cc1 + [H],396
C-C,C[CH]C + Nc1ccc(C2[CH]O2)cc1,396
C-H,CC(C)C1O[C]1c1ccc(N)cc1 + [H],405
C-H,CC(C)[C]1OC1c1ccc(N)cc1 + [H],429
C-H,[CH2]C(C)C1OC1c1ccc(N)cc1 + [H],429
C-N,CC(C)C1OC1c1cc[c]cc1 + [NH2],436
C-C,CC(C)C1[CH]O1 + Nc1cc[c]cc1,464
C-H,CC(C)C1OC1c1[c]cc(N)cc1 + [H],471
C-H,CC(C)C1OC1c1c[c]c(N)cc1 + [H],474

**O=Cc1cnc(F)nc1**

bond,radicals formed,bond dissociation enthalpy (kJ/mol)
C-H,O=[C]c1cnc(F)nc1 + [H],381
C-C,[CH]=O + Fc1nc[c]cn1,417
C-H,O=Cc1[c]nc(F)nc1 + [H],452
C-F,O=Cc1cn[c]nc1 + [F],543